**Geometry (computed, gas phase, Å, at the energy minimum)**

COC(=O)[C@]1(C(=O)O)CSCC[C@@]1(F)/C(F)=C/C(C)C, C13H18F2O4S

38
COC(=O)[C@]1(C(=O)O)CSCC[C@@]1(F)/C(F)=C/C(C)C C13H18F2O4S
H -2.5486 -1.2644 -2.3208
H -2.2724 0.8087 0.1257
H -3.9425 -0.6321 -1.4390
H -1.5583 -2.4889 1.2198
C 1.0298 -0.6782 0.6561
C -0.0651 -1.7193 0.4186
C 2.6801 1.7238 -0.3441
F 0.3175 0.8922 -1.8920
H 1.8474 -2.3578 4.2306
H -3.0452 3.0047 -1.9259
H -4.1413 2.0734 -2.9525
C -2.5478 0.8950 -2.0816
C 2.1468 -0.9297 -0.3734
C -0.4207 0.8397 -0.7569
H 3.4030 2.5018 -0.1051
S 3.5552 0.1599 -0.1195
F -0.4545 0.9558 1.5412
H 3.4378 -1.8262 3.6532
C -1.7445 0.8555 -0.8175
C 1.6055 -0.8851 2.0613
H 2.9096 -3.5107 3.3720
O -0.9036 -1.8205 1.4609
O 1.6993 -0.0698 2.9342
H -1.8690 1.0484 -2.9209
C 2.5927 -2.4774 3.4486
H -3.8500 -0.4359 -3.1896
H 1.7552 -0.8262 -1.3806
O -0.1782 -2.3688 -0.5856
O 2.0217 -2.1558 2.1739
H 0.9587 2.7969 0.3723
C 0.4264 0.7480 0.4922
H 2.5105 -1.9469 -0.2549
H 2.4033 1.8296 -1.3897
C 1.4765 1.8588 0.5807
H 1.8105 1.8749 1.6157
C -3.2623 -0.4430 -2.2717
C -3.5493 2.0459 -2.0382
H -4.2343 1.9237 -1.1975

Rotational constants (GHz): 0.511, 0.243, 0.208

COC(=O)[C@]1(C(=O)O)CSCC[C@@]1(F)/C(F)=C\C(C)C, C13H18F2O4S

38
COC(=O)[C@]1(C(=O)O)CSCC[C@@]1(F)/C(F)=C\C(C)C C13H18F2O4S
C -1.6775 -0.9576 -2.7104
H -2.0765 0.6691 1.9505
C 1.0770 1.5589 -1.5157
C -0.9782 -0.8703 0.9175
C 0.9854 -0.4845 2.5401
H 0.5657 2.3343 -3.4740
C -1.5577 -0.4552 -0.4391
F 0.1025 1.1916 1.1447
H 0.5380 -0.3334 4.6350
C 1.1103 1.4954 -3.0415
S -1.5078 -0.9445 3.6432
C 0.0734 -0.0761 3.6849
O -2.1034 -2.9336 0.7842
H 0.0394 1.5858 -1.1862
H -2.7394 -1.1882 -2.6862
C 1.7676 0.3475 -0.9584
C -1.9825 -0.4123 1.9923
H 1.9239 0.0696 2.6092
H 1.2950 3.7129 -1.4726
H 2.6591 0.0216 -1.4864
O -1.0953 -1.2250 -1.4269
H -0.1127 0.9971 3.6776
H 1.2153 -1.5449 2.5921
H 0.6730 0.5701 -3.4143
H -1.5429 0.0864 -2.9771
H 2.1404 1.5429 -3.3994
O 0.1120 -3.0476 1.0904
H -1.1572 -1.6066 -3.4048
O -2.3474 0.4383 -0.5901
C -0.8788 -2.3918 0.9445
C 1.4630 -0.3873 0.1057
H -1.9815 -3.8907 0.8191
H 1.7051 2.9181 0.0540
F 2.2669 -1.4321 0.3971
H 2.8172 2.8327 -1.3169
H -2.9551 -0.8488 1.7835
C 0.3992 -0.1764 1.1630
C 1.7646 2.8347 -1.0287

Rotational constants (GHz): 0.456, 0.285, 0.243

O=[N+]([O-])[C@H](O)/C=C\F, C3H4FNO3

12
O=[N+]([O-])[C@H](O)/C=C\F C3H4FNO3
C 0.2301 0.1287 -0.8490
F 0.8624 -2.0838 -1.1902
H 0.5395 -0.8284 -2.7345
O -1.8721 -0.8062 1.1704
H 0.5643 -0.9607 0.9763
N -1.1810 0.1904 1.1182
O -1.5383 1.3337 1.3616
H 0.5832 1.8205 1.1946
C 0.2631 0.0249 0.6408
O 1.0470 0.9766 1.2561
C 0.5284 -0.8780 -1.6570
H -0.0266 1.0824 -1.2872

Rotational constants (GHz): 3.419, 1.411, 1.178

FC(F)[C@H](O[C@H]1CCCCCN1)c1cncc2ccccc12, C17H20F2N2O

42
FC(F)[C@H](O[C@H]1CCCCCN1)c1cncc2ccccc12 C17H20F2N2O
H -1.2746 4.7384 0.1277
H -0.8206 -1.3230 2.1065
H -2.0720 1.3773 2.0226
C -1.7329 2.8590 -0.7724
H -2.2611 0.8843 -1.4443
C -1.3584 3.6998 0.4501
F -0.7090 -3.8662 1.6147
C 1.1151 -1.7551 -0.7148
H -0.8790 2.8623 -1.4561
H -3.1136 1.3828 0.0064
H 0.6643 3.0163 0.2930
C 2.5123 -1.7990 -0.9414
F -2.6668 -2.9179 1.4425
C 0.2481 -1.8384 -1.8358
C -0.1573 2.1061 2.0773
H 2.5407 -2.1376 -4.3230
N 2.9807 -1.5348 1.4106
H 0.8170 1.6248 2.1862
C 0.7644 -1.9734 -3.1010
C -1.1629 0.6505 0.3726
H -1.5051 -3.3022 -0.1209
H -0.8185 -1.7665 -1.6898
H 0.0929 -2.0319 -3.9463
C -0.7675 -1.5930 1.0490
C -1.4235 -2.9545 0.9077
H 4.0889 -1.9771 -2.4017
H -2.5519 3.3454 -1.3046
C -2.1433 1.4150 -0.4982
H 1.3299 -1.3731 2.6478
H -0.4304 2.4869 3.0615
C -0.0357 3.2767 1.0909
N -1.1453 1.0856 1.7445
H 0.4128 4.1187 1.6218
C 3.3822 -1.6867 0.1727
H -0.1416 0.7451 -0.0161
C 0.6840 -1.6146 0.6367
C 2.1581 -2.0304 -3.3183
O -1.5646 -0.7130 0.2846
H -2.1649 3.6745 1.1900
H 4.4537 -1.7188 0.0042
C 3.0174 -1.9420 -2.2545
C 1.6380 -1.5000 1.6174

Rotational constants (GHz): 0.338, 0.225, 0.190

CCC[C@H](Br)CC, C6H13Br

20
CCC[C@H](Br)CC C6H13Br
H -2.8780 0.9510 -1.7632
C 2.7082 -1.4429 0.9220
C 1.3295 -1.3771 0.2858
H -1.3404 1.7647 0.7587
C 0.7416 0.0185 0.1970
H 0.8090 0.5248 1.1598
H 3.0402 -2.4761 1.0096
C -2.8247 1.2944 -0.7297
H 0.6266 -1.9696 0.8790
H -3.3946 0.5944 -0.1177
C -1.3787 1.3806 -0.2638
Br 1.8635 1.1274 -0.9808
H 1.3466 -1.8155 -0.7137
H -1.2454 -0.6806 0.3094
C -0.6864 0.0275 -0.3126
H -0.8312 2.0900 -0.8846
H -3.3167 2.2642 -0.6747
H -0.7033 -0.3681 -1.3315
H 3.4404 -0.8991 0.3290
H 2.6940 -1.0086 1.9220

Rotational constants (GHz): 2.215, 1.019, 0.735